Reaction enthalpies from bond strengths, computed (gas phase, 298.15 K, bond dissociation enthalpies in kJ/mol, from a machine-learned potential, ±2 kJ/mol)

CCC1CCCC(OOC)C1 + C (methane) -> COOC + CCC1CCCCC1 (ethylcyclohexane); broken O-C in CCC1CCCC(OOC)C1 295.3, C-H in C (methane) 438.0; formed O-C in COOC 278.5, C-H in CCC1CCCCC1 (ethylcyclohexane) 413.6; ΔH 733.3 - 692.1 = 41.2 kJ/mol